Tautomeric equilibria (calculated, isolated molecules, 298.15 K, ±0.4 kcal/mol):

{"tautomer_a": "C1Cc2n[nH]nc2CS1", "tautomer_b": "C1Cc2[nH]nnc2CS1", "delta_h_a_to_b_kcal_per_mol": 3.9, "delta_g_a_to_b_kcal_per_mol": 3.8}
{"tautomer_a": "C1Cc2n[nH]nc2CS1", "tautomer_b": "C1Cc2nn[nH]c2CS1", "delta_h_a_to_b_kcal_per_mol": 4.5, "delta_g_a_to_b_kcal_per_mol": 4.4}